Geometry, computed (isolated molecules, Å, at the energy minimum):

32
C11H19NS
H -1.8644 -2.8769 -0.7884
H 2.7099 0.0643 -1.3470
H -1.0347 -0.7102 -1.5078
C -1.0494 -0.1194 1.0676
N 0.3470 -2.0413 -2.4098
C -0.2842 -1.4540 -1.2177
C 1.6984 -0.2177 -1.6374
H 1.0221 0.0643 1.4878
H 0.0771 3.6001 1.2434
H -1.5183 2.7187 2.9591
H -0.2485 -3.3525 -0.2513
H -2.0816 2.4281 1.3235
H 1.4277 1.9746 -0.0787
C -1.3097 2.1547 2.0489
H -0.7205 0.3743 3.1307
C -0.9385 -2.5152 -0.3441
C 0.0580 2.5379 1.4915
H 1.4335 -1.5483 0.0006
H 1.8107 -1.1129 -3.6411
C -1.4077 0.6558 2.3276
H -1.7509 0.1860 0.2863
H -2.4148 0.3936 2.6547
S -1.2799 -1.8964 1.3446
H 1.2147 0.6518 -2.0875
H 0.8163 2.3798 2.2642
H -0.2336 -1.9038 -3.2224
C 0.8568 -0.7528 -0.4832
H -0.2632 1.9173 -0.5521
C 1.6667 -1.4020 -2.6011
H 2.4542 -2.1132 -2.3447
C 0.4299 1.7016 0.2684
C 0.3770 0.2137 0.6154
SMILES: C1CC[C@@H]2SC[C@@H]3NCC[C@H]3[C@H]2C1